# Calculated tautomeric equilibria (gas phase, 298.15 K, machine-learned potential, ±0.5 kcal/mol)

| tautomer A | tautomer B | ΔH (A to B) (kcal/mol) | ΔG (A to B) (kcal/mol) |
| --- | --- | --- | --- |
| CC(=O)OCC(C)CC(N)=O | CC(=O)OCC(C)CC(=N)O | 12.9 | 13.5 |
| CC(=O)OCC(C)CC(N)=O | CC(=O)OCC(C)C=C(N)O | 23.6 | 23.6 |
| CC(=O)OCC(C)CC(N)=O | C=C(O)OCC(C)C=C(N)O | 51.0 | 51.5 |
| CC(=O)OCC(C)CC(N)=O | C=C(O)OCC(C)CC(N)=O | 26.3 | 27.1 |
| CC(=O)Oc1cc(Br)n[nH]1 | CC(=O)Oc1cc(Br)[nH]n1 | 0.3 | 0.1 |
| CC(=O)Oc1cc(Br)n[nH]1 | C=C(O)Oc1cc(Br)n[nH]1 | 27.7 | 27.7 |
| CSc1ccc2c(O)c[nH]c2c1 | CSc1ccc2c(c1)NCC2=O | -4.5 | -3.3 |
| CSc1ccc2c(O)c[nH]c2c1 | CSc1ccc2c(c1)=NCC=2O | 21.1 | 21.8 |